# Electron affinities of radicals (computed, gas phase, 298.15 K, ±2 kJ/mol)

{"radical": "CCC1CC(Cl)CC[N]1", "anion": "CCC1CC(Cl)CC[N-]1", "electron_affinity_kj_per_mol": 124.7}
{"radical": "C#CCNC(=O)[C](N)S", "anion": "C#CCNC(=O)[C-](N)S", "electron_affinity_kj_per_mol": 126.8}
{"radical": "C=C[C](C=O)C=CC1CCC1", "anion": "C=C[C-](C=O)C=CC1CCC1", "electron_affinity_kj_per_mol": 185.0}
{"radical": "O=C=C(CO)C[CH]C(=O)O", "anion": "O=C=C(CO)C[CH-]C(=O)O", "electron_affinity_kj_per_mol": 232.3}
{"radical": "C#CCNC(=O)C(N)[S]", "anion": "C#CCNC(=O)C(N)[S-]", "electron_affinity_kj_per_mol": 271.9}
{"radical": "[C]#CCNC(=O)C(N)S", "anion": "[C-]#CCNC(=O)C(N)S", "electron_affinity_kj_per_mol": 329.5}
{"radical": "C#CC[N]C(=O)C(N)S", "anion": "C#CC[N-]C(=O)C(N)S", "electron_affinity_kj_per_mol": 331.0}
{"radical": "[O]C(=O)CCC(=C=O)CO", "anion": "O=C=C(CO)CCC(=O)[O-]", "electron_affinity_kj_per_mol": 389.2}